Reaction energies, calculated (isolated molecules, 298.15 K, ±0.7 kcal/mol)

reaction                                                                                   heat of reaction (kcal/mol)
C=CC=C(OC)C(=O)N(C)C + Br (hydrogen bromide) -> C=CC(Br)C(OC)C(=O)N(C)C                    -8.7
C=CC=C(OC)C(=O)N(C)C + [H][H] (hydrogen) -> CCC=C(OC)C(=O)N(C)C                            -26.4
C=CC=C(Oc1ccccc1)C(=O)Cl + Cl (hydrogen chloride) -> CC(Cl)C=C(Oc1ccccc1)C(=O)Cl           -11.6
C=CC=C(Oc1ccccc1)C(=O)Cl + C=CC=C (1,3-butadiene) -> O=C(Cl)C(=CC1CC=CCC1)Oc1ccccc1        -35.9
C=CC=C(Oc1ccccc1)C(=O)OC(C)=O + O (water) -> C=CCC(O)(Oc1ccccc1)C(=O)OC(C)=O               -7.9
C=CC=C(Oc1ccccc1)C(=O)OC(C)=O + Br (hydrogen bromide) -> CC(=O)OC(=O)C(=CC(C)Br)Oc1ccccc1  -13.8
C=CC=C(S)C=O + [H][H] (hydrogen) -> CCC=C(S)C=O                                            -26.2
C=CC=C(S)C=O + C=CC=C (1,3-butadiene) -> C=CC1CC=CCC1(S)C=O                                -29.0
C=CC=C(SC)C(=O)C#CC + Br (hydrogen bromide) -> CC#CC(=O)C(=CCCBr)SC                        -12.7
C=CC=C(SC)C(=O)C#CC + BrBr (bromine) -> C=CC(Br)C(Br)(SC)C(=O)C#CC                         -16.6
C=CC=C(SC)C(=O)C1CO1 + O (water) -> C=CC=C(SC)C(=O)C(O)CO                                  -26.1
C=CC=C(SC)C(=O)C1CO1 + Br (hydrogen bromide) -> C=CC(Br)C(SC)C(=O)C1CO1                    -12.2